# Proton affinities of CCC1CCN(c2ccccc2)C1 (calculated, gas phase, 298.15 K, machine-learned potential, ±2 kJ/mol)

ion formed: atom; proton affinity (kJ/mol)
- CCC1CC[NH+](c2ccccc2)C1: N; 949